# Enthalpies of homolysis, computed (gas phase, 298.15 K, machine-learned potential, ±2 kJ/mol)

## COc1ccc(C=C(Br)C2CC2)cc1

bond	radicals formed	enthalpy of homolysis (kJ/mol)
C-O	[CH3] (methyl radical) + [O]c1ccc(C=C(Br)C2CC2)cc1	261.4
C-Br	COc1ccc(C=[C]C2CC2)cc1 + [Br] (bromine atom)	323.7
C-H	COc1ccc(C=C(Br)[C]2CC2)cc1 + [H] (hydrogen atom)	387.9
C-H	[CH2]Oc1ccc(C=C(Br)C2CC2)cc1 + [H] (hydrogen atom)	408.5
C-H	COc1ccc([C]=C(Br)C2CC2)cc1 + [H] (hydrogen atom)	417.7
C-O	C[O] (methoxy radical) + BrC(=Cc1cc[c]cc1)C1CC1	427.6
C-C	COc1ccc(C=[C]Br)cc1 + [CH]1CC1	455.5
C-H	COc1ccc(C=C(Br)C2[CH]C2)cc1 + [H] (hydrogen atom)	456.5
C-H	COc1c[c]c(C=C(Br)C2CC2)cc1 + [H] (hydrogen atom)	462.0
C-H	COc1[c]cc(C=C(Br)C2CC2)cc1 + [H] (hydrogen atom)	470.8
C-C	COc1cc[c]cc1 + [CH]=C(Br)C1CC1	481.3

## FCOc1ncnc(NCC2Cc3ccnnc3C(Cl)C2)n1

bond	radicals formed	enthalpy of homolysis (kJ/mol)
C-Cl	FCOc1ncnc(NCC2C[CH]c3nnccc3C2)n1 + [Cl] (chlorine atom)	299.4
C-C	[CH2]Nc1ncnc(OCF)n1 + ClC1C[CH]Cc2ccnnc21	340.8
C-H	FCOc1ncnc(NCC2[CH]c3ccnnc3C(Cl)C2)n1 + [H] (hydrogen atom)	361.0
C-H	FCOc1ncnc(NCC2C[C](Cl)c3nnccc3C2)n1 + [H] (hydrogen atom)	361.9
C-H	FCOc1ncnc(N[CH]C2Cc3ccnnc3C(Cl)C2)n1 + [H] (hydrogen atom)	388.6
C-N	[NH]c1ncnc(OCF)n1 + [CH2]C1Cc2ccnnc2C(Cl)C1	397.3
C-H	FCOc1ncnc(NC[C]2Cc3ccnnc3C(Cl)C2)n1 + [H] (hydrogen atom)	402.0
C-O	[CH2]F + [O]c1ncnc(NCC2Cc3ccnnc3C(Cl)C2)n1	410.3
C-H	FCOc1ncnc(NCC2[CH]C(Cl)c3nnccc3C2)n1 + [H] (hydrogen atom)	414.2
C-H	F[CH]Oc1ncnc(NCC2Cc3ccnnc3C(Cl)C2)n1 + [H] (hydrogen atom)	428.4
C-O	[O]CF + ClC1CC(CNc2n[c]ncn2)Cc2ccnnc21	435.4
N-H	FCOc1ncnc([N]CC2Cc3ccnnc3C(Cl)C2)n1 + [H] (hydrogen atom)	450.8
C-H	FCOc1n[c]nc(NCC2Cc3ccnnc3C(Cl)C2)n1 + [H] (hydrogen atom)	453.0
C-H	FCOc1ncnc(NCC2Cc3c[c]nnc3C(Cl)C2)n1 + [H] (hydrogen atom)	457.7
C-H	FCOc1ncnc(NCC2Cc3[c]cnnc3C(Cl)C2)n1 + [H] (hydrogen atom)	466.4
C-N	FCOc1n[c]ncn1 + [NH]CC1Cc2ccnnc2C(Cl)C1	470.6
C-F	[F] (fluorine atom) + [CH2]Oc1ncnc(NCC2Cc3ccnnc3C(Cl)C2)n1	482.2

## CC(=O)OCNS(=O)(=O)CS

bond	radicals formed	enthalpy of homolysis (kJ/mol)
C-S	CC(=O)OCN[S](=O)=O + [CH2]S	280.0
C-S	[CH2]S(=O)(=O)NCOC(C)=O + [SH] (sulfanyl radical)	313.8
N-S	CC(=O)OC[NH] + O=[S](=O)CS	323.1
S-H	CC(=O)OCNS(=O)(=O)C[S] + [H] (hydrogen atom)	362.1
C-O	CC([O])=O + [CH2]NS(=O)(=O)CS	363.2
C-H	CC(=O)OCNS(=O)(=O)[CH]S + [H] (hydrogen atom)	387.4
C-N	[CH2]OC(C)=O + [NH]S(=O)(=O)CS	388.4
C-C	[CH3] (methyl radical) + O=[C]OCNS(=O)(=O)CS	402.7
C-O	C[C]=O (acetyl radical) + [O]CNS(=O)(=O)CS	413.1
C-H	CC(=O)O[CH]NS(=O)(=O)CS + [H] (hydrogen atom)	413.7
C-H	[CH2]C(=O)OCNS(=O)(=O)CS + [H] (hydrogen atom)	416.0
N-H	CC(=O)OC[N]S(=O)(=O)CS + [H] (hydrogen atom)	444.1